## Isomers (computed, gas phase, 298.15 K)

### C7H11NO2 (±0.2 kcal/mol)

isomer,relative enthalpy (kcal/mol)
C=CC/C=C\OCC(N)=O,0.0
C=CC/C=C/OCC(N)=O,0.2

### C6H14O5S2 (±0.6 kcal/mol)

isomer,relative enthalpy (kcal/mol)
CS(=O)(=O)CCCCOS(C)(=O)=O,0.0
CS(=O)(=O)CC[C@H](O)CS(C)(=O)=O,0.7
COC(CS(C)(=O)=O)(OC)[S@](C)=O,36.8

### C11H15N2OP (±0.7 kcal/mol)

isomer,relative enthalpy (kcal/mol)
CP(C)c1cc2nc[nH]c2cc1CCO,0.0
CP(C)C[C@](N)(O)c1ccc(C#N)cc1,2.4
CP(C)N1CCc2ncccc2[C@H]1C=O,10.0
CCOC[P@](C)c1ncc(C)cc1C#N,25.0
C[C@H](CP(C)C)c1ccc2onnc2c1,37.2

### C13H17F (±0.2 kcal/mol)

isomer,relative enthalpy (kcal/mol)
CC(C)(C)c1cccc(/C=C/CF)c1,0.0
CC(C)(C)c1cccc(/C=C\CF)c1,1.3

### C6H10N2O (±0.19 kcal/mol)

isomer,relative enthalpy (kcal/mol)
N#CN[C@H]1C[C@H]1CCO,0.0
N#CN[C@H]1C[C@@H]1CCO,0.4

### C13H19NO (±0.2 kcal/mol)

isomer,relative enthalpy (kcal/mol)
CC(C)(C)[C@H](O)/C=C/c1ccc(N)cc1,0.0
CC(C)(C)[C@H](O)/C=C\c1ccc(N)cc1,2.8